**Computed bond dissociation enthalpies (isolated molecules, 298.15 K, machine-learned potential, ±0.02 eV)**

**CCN1CCN(C(=O)OC)CC1**

bond  radicals formed                                 bond dissociation enthalpy (eV)
C-H   [CH2]CN1CCN(C(=O)OC)CC1 + hydrogen atom, [H]    4.382
C-H   [CH2]OC(=O)N1CCN(CC)CC1 + hydrogen atom, [H]    4.298
C-O   CCN1CCN([C]=O)CC1 + methoxy radical, C[O]       4.243
C-N   CCN1CC[N]CC1 + CO[C]=O                          4.231
C-H   CCN1C[CH]N(C(=O)OC)CC1 + hydrogen atom, [H]     4.153
C-H   CCN1[CH]CN(C(=O)OC)CC1 + hydrogen atom, [H]     4.039
C-H   C[CH]N1CCN(C(=O)OC)CC1 + hydrogen atom, [H]     4.016
C-O   CCN1CCN(C([O])=O)CC1 + methyl radical, [CH3]    3.692
C-C   methyl radical, [CH3] + [CH2]N1CCN(C(=O)OC)CC1  3.559
C-N   ethyl radical, [CH2]C + COC(=O)N1CC[N]CC1       3.498

**CSc1cccc(CC[N+](=O)[O-])c1**

bond  radicals formed                                      bond dissociation enthalpy (eV)
C-H   CSc1cc[c]c(CC[N+](=O)[O-])c1 + hydrogen atom, [H]    4.913
C-H   CSc1[c]ccc(CC[N+](=O)[O-])c1 + hydrogen atom, [H]    4.901
C-H   CSc1c[c]cc(CC[N+](=O)[O-])c1 + hydrogen atom, [H]    4.886
C-H   CSc1[c]c(CC[N+](=O)[O-])ccc1 + hydrogen atom, [H]    4.865
C-C   CSc1c[c]ccc1 + [CH2]C[N+](=O)[O-]                    4.539
C-H   CSc1cccc(C[CH][N+](=O)[O-])c1 + hydrogen atom, [H]   4.201
C-H   [CH2]Sc1cccc(CC[N+](=O)[O-])c1 + hydrogen atom, [H]  4.105
C-H   CSc1cccc([CH]C[N+](=O)[O-])c1 + hydrogen atom, [H]   3.860
C-S   C[S] + O=[N+]([O-])CCc1c[c]ccc1                      3.775
C-C   [CH2]c1cccc(SC)c1 + [CH2][N+](=O)[O-]                3.437
C-S   methyl radical, [CH3] + O=[N+]([O-])CCc1cccc([S])c1  2.957
C-N   [CH2]Cc1cccc(SC)c1 + O=[N+][O-]                      2.730

**CCC(N)CC**

bond  radicals formed                      bond dissociation enthalpy (eV)
C-H   [CH2]CC(N)CC + hydrogen atom, [H]    4.375
N-H   CCC([NH])CC + hydrogen atom, [H]     4.349
C-H   C[CH]C(N)CC + hydrogen atom, [H]     4.303
C-H   CC[C](N)CC + hydrogen atom, [H]      3.967
C-C   methyl radical, [CH3] + [CH2]C(N)CC  3.885
C-N   CC[CH]CC + amino radical, [NH2]      3.718
C-C   ethyl radical, [CH2]C + CC[CH]N      3.560